Reaction enthalpies from bond strengths, computed (isolated molecules, 298.15 K, bond dissociation enthalpies in kcal/mol, from a machine-learned potential, ±0.5 kcal/mol):

C#CCC(O)CCN + bromine, BrBr → NCCC(O)CBr + bromoacetylene, C#CBr; broken C-C in C#CCC(O)CCN 125.9, Br-Br in bromine, BrBr 46.0; formed C-Br in NCCC(O)CBr 72.5, C-Br in bromoacetylene, C#CBr 95.3; ΔH 171.9 - 167.8 = 4.1 kcal/mol

C#CCC=CCC#N + hydrogen chloride, Cl → chloromethylacetylene, C#CCCl + C=CCC#N; broken C-C in C#CCC=CCC#N 91.3, Cl-H in hydrogen chloride, Cl 103.0; formed C-Cl in chloromethylacetylene, C#CCCl 69.6, C-H in C=CCC#N 112.4; ΔH 194.3 - 182.0 = 12.3 kcal/mol

O=C(NS(=O)(=O)c1ccnnc1)c1ccccc1C(F)(F)F + chloromethane, CCl → methane, C + O=C(NS(=O)(=O)c1cnnc(Cl)c1)c1ccccc1C(F)(F)F; broken H-C in O=C(NS(=O)(=O)c1ccnnc1)c1ccccc1C(F)(F)F 109.4, C-Cl in chloromethane, CCl 83.6; formed H-C in methane, C 104.7, C-Cl in O=C(NS(=O)(=O)c1cnnc(Cl)c1)c1ccccc1C(F)(F)F 92.9; ΔH 193.0 - 197.6 = -4.6 kcal/mol

C#CCC(=O)CCO + chlorine, ClCl → C#CCC(=O)CCl + OCCl; broken C-C in C#CCC(=O)CCO 82.7, Cl-Cl in chlorine, ClCl 57.8; formed C-Cl in C#CCC(=O)CCl 75.2, C-Cl in OCCl 83.2; ΔH 140.5 - 158.4 = -17.9 kcal/mol